## Geometry of CC(=O)O[C@H]1C=C[C@@H]([S@@](C)=O)C=C1, C9H12O3S (calculated, gas phase, Å, at the energy minimum)

25
CC(=O)O[C@H]1C=C[C@@H]([S@@](C)=O)C=C1 C9H12O3S
C -3.7770 -0.4426 0.3538
C -2.4977 -1.1306 0.7231
O -2.3816 -2.3018 0.9777
O -1.4668 -0.2611 0.7256
C -0.1710 -0.8279 1.0759
C 0.4053 -1.5346 -0.1089
C 1.5419 -1.1574 -0.6958
C 2.3420 0.0083 -0.2304
S 2.5546 1.2219 -1.6146
C 0.8509 1.7701 -1.7297
O 3.3305 2.3528 -1.0535
C 1.7993 0.6875 0.9750
C 0.6585 0.3159 1.5559
H -3.7144 -0.0965 -0.6762
H -4.6015 -1.1382 0.4592
H -3.9286 0.4282 0.9868
H -0.3518 -1.5440 1.8787
H -0.1456 -2.3922 -0.4702
H 1.9198 -1.7095 -1.5475
H 3.3855 -0.2783 -0.0707
H 0.2107 0.9251 -1.9760
H 0.8292 2.5077 -2.5278
H 0.5555 2.2212 -0.7853
H 2.3654 1.5281 1.3528
H 0.2870 0.8478 2.4220

Rotational constants (GHz): 1.613, 0.369, 0.351